Isomers, calculated (isolated molecules, 298.15 K, ±0.01 eV)

C12H19NO

| isomer | enthalpy above the lowest of these (eV) |
| --- | --- |
| C(=N/[C@H]1C[C@H]2CCC[C@@H]2O1)/C1CCC1 | 0.513 |
| C(=N\[C@H]1C[C@H]2CCC[C@@H]2O1)/C1CCC1 | 0.319 |
| C(=N/[C@H]1C[C@@H]2CCC[C@@H]2O1)/C1CCC1 | 0.011 |
| C(=N/[C@H]1C[C@H]2CCC[C@H]2O1)/C1CCC1 | 0.000 |

C5H10O3S2

| isomer | enthalpy above the lowest of these (eV) |
| --- | --- |
| CSCO/C=C\S(C)(=O)=O | 0.076 |
| CSCO/C=C/S(C)(=O)=O | 0.000 |

C12H13NO

| isomer | enthalpy above the lowest of these (eV) |
| --- | --- |
| C#CC/C=C\[C@H](O)c1ccc(N)cc1 | 0.107 |
| C#CC/C=C/[C@H](O)c1ccc(N)cc1 | 0.000 |

C11H14O2

| isomer | enthalpy above the lowest of these (eV) |
| --- | --- |
| OO[C@H]1CCC[C@@H]1c1ccccc1 | 0.015 |
| OO[C@H]1CCC[C@H]1c1ccccc1 | 0.000 |